# Computed electron affinities of radicals (isolated molecules, 298.15 K, ±0.6 kcal/mol)

radical	anion	electron affinity (kcal/mol)
O=C([CH]Cc1ccccc1)Cc1ccccc1	O=C([CH-]Cc1ccccc1)Cc1ccccc1	49.2
O=C([CH]c1ccco1)CCO	O=C([CH-]c1ccco1)CCO	51.5
O=C([CH]c1ccccc1)CCc1ccccc1	O=C([CH-]c1ccccc1)CCc1ccccc1	51.7
O=C([CH]CO)Cc1ccco1	O=C([CH-]CO)Cc1ccco1	52.5
O=C([CH]Cc1ccccc1)CC(F)(F)F	O=C([CH-]Cc1ccccc1)CC(F)(F)F	54.5
[O]CCC(=O)Cc1ccco1	O=C(CC[O-])Cc1ccco1	59.1
O=C([CH]Cc1ccccc1)C[N+](=O)[O-]	O=C([CH-]Cc1ccccc1)C[N+](=O)[O-]	59.7
O=C([CH]C(F)(F)F)CCc1ccccc1	O=C([CH-]C(F)(F)F)CCc1ccccc1	67.0